Heats of reaction (computed, isolated molecules, 298.15 K, ±3 kJ/mol):

reaction                                             type                                ΔH (kJ/mol)
CN=C(CC#N)CC(F)F + C ⇌ C#N + CCC(CC(F)F)=NC          exchange of groups with methane     33
CN=C(CC#N)CC(F)F + ClCl ⇌ CN=C(CC#N)CC(F)(F)Cl + Cl  chlorination of a saturated carbon  -122
CC(=O)C1COC(Br)C1 + CN ⇌ CN=C(C)C1COC(Br)C1 + O      imine formation with methylamine    -3
CC(=O)C1COC(Br)C1 + NO ⇌ CC(=NO)C1COC(Br)C1 + O      oxime formation                     -47